Isomers, computed (gas phase, 298.15 K)

**C8H12F3NOS (±0.6 kcal/mol)**

isomer	enthalpy above the lowest of these (kcal/mol)
FC(F)(F)O[C@@H]1C[C@H]2SCC[C@H]2CN1	0.0
FC(F)(F)O[C@@]12CCC[C@@H]1CSCN2	3.5
CC(=O)C[C@@H]1CNCS[C@@H]1C(F)(F)F	9.1
FC(F)(F)O[C@@H]1CCS[C@H]2CNC[C@H]21	9.2
FC(F)(F)O[C@@H]1SCC[C@H]2NCC[C@H]12	9.8

**C14H21NO5 (±0.3 kcal/mol)**

isomer	enthalpy above the lowest of these (kcal/mol)
O=C(O[C@@H]1CCC[C@@H]1/C=N\O)[C@@]12CCO[C@@H]1CCOC2	0.0
O=C(O[C@@H]1CCC[C@@H]1/C=N/O)[C@@]12CCO[C@@H]1CCOC2	0.6
O=C(O[C@@H]1CCC[C@@H]1/C=N\O)[C@]12CCO[C@H]1CCOC2	1.7
O=C(O[C@@H]1CCC[C@H]1/C=N/O)[C@@]12CCO[C@H]1CCOC2	6.4

**C8H12O4 (±0.2 kcal/mol)**

isomer	enthalpy above the lowest of these (kcal/mol)
COC(=O)[C@@H]1C[C@H](C(C)=O)CO1	0.0
COC(=O)[C@@H]1C[C@@H](C(C)=O)CO1	0.8

**C10H15NO2 (±0.2 kcal/mol)**

isomer	enthalpy above the lowest of these (kcal/mol)
C=CC/C=C\O[C@@H](C=C)NC(C)=O	0.0
C=CC/C=C/O[C@@H](C=C)NC(C)=O	0.5